Proton affinities (computed, isolated molecules, 298.15 K, from a machine-learned potential, ±2 kJ/mol):

NC(CCc1ccccc1)C(F)(F)F:

{"ion_formed": "[NH3+]C(CCc1ccccc1)C(F)(F)F", "atom": "N", "proton_affinity_kj_per_mol": 905}

COc1cc2cccc(O)c2[nH]1:

{"ion_formed": "COc1cc2cccc([OH2+])c2[nH]1", "atom": "O", "proton_affinity_kj_per_mol": 760}
{"ion_formed": "C[OH+]c1cc2cccc(O)c2[nH]1", "atom": "O", "proton_affinity_kj_per_mol": 757}

CN(CS(C)(=O)=O)C(=O)CS(C)(=O)=O:

{"ion_formed": "CN(CS(C)(=O)=O)C(=[OH+])CS(C)(=O)=O", "atom": "O", "proton_affinity_kj_per_mol": 870}
{"ion_formed": "CN(CS(C)(=O)=[OH+])C(=O)CS(C)(=O)=O", "atom": "O", "proton_affinity_kj_per_mol": 861}
{"ion_formed": "CN(CS(C)(=O)=O)C(=O)CS(C)(=O)=[OH+]", "atom": "O", "proton_affinity_kj_per_mol": 858}

C#CC1CCCC(C(F)(F)F)O1:

{"ion_formed": "C#CC1CCCC(C(F)(F)F)[OH+]1", "atom": "O", "proton_affinity_kj_per_mol": 790}

CS(=O)C(Cl)CC[N+](=O)[O-]:

{"ion_formed": "CS(=[OH+])C(Cl)CC[N+](=O)[O-]", "atom": "O", "proton_affinity_kj_per_mol": 875}

ON=CC1(Cl)CO1:

{"ion_formed": "O[NH+]=CC1(Cl)CO1", "atom": "N", "proton_affinity_kj_per_mol": 825}
{"ion_formed": "ON=CC1(Cl)C[OH+]1", "atom": "O", "proton_affinity_kj_per_mol": 776}
{"ion_formed": "[OH2+]N=CC1(Cl)CO1", "atom": "O", "proton_affinity_kj_per_mol": 726}

CCCCc1cccc(C(C)=O)c1:

{"ion_formed": "CCCCc1cccc(C(C)=[OH+])c1", "atom": "O", "proton_affinity_kj_per_mol": 866}

CC(=O)Nc1ccccc1C(C)C:

{"ion_formed": "CC(=[OH+])Nc1ccccc1C(C)C", "atom": "O", "proton_affinity_kj_per_mol": 915}